Reaction enthalpies from bond strengths, calculated (isolated molecules, 298.15 K, bond dissociation enthalpies in kJ/mol, ±1.9 kJ/mol)

CCN=CCBr + chloromethane, CCl → bromomethane, CBr + CCN=CCCl
Broken: Br-C in CCN=CCBr 247, C-Cl in chloromethane, CCl 350
Formed: Br-C in bromomethane, CBr 294, C-Cl in CCN=CCCl 302
ΔH = 597 - 596 = 1 kJ/mol